Conformers of CN(C)/C=C/[C@@H]1C[C@@H]1C(N)=O, computed (gas phase, atoms numbered as in the SMILES, hydrogens last, ±0.4 kJ/mol):

conformer: shape | ΔE (kJ/mol)
- 1: C1-N2-C4-C5 144°; C4-C5-C6-C7 -146°; C7-C8-C9-N10 164°; C8-C9-N10-H24 14° | 0.00
- 2: C1-N2-C4-C5 10°; C4-C5-C6-C7 -30°; C7-C8-C9-N10 -37°; C8-C9-N10-H24 -24° | 6.36
- 3: C1-N2-C4-C5 -148°; C4-C5-C6-C7 -36°; C7-C8-C9-N10 -38°; C8-C9-N10-H24 -171° | 7.23
- 4: C1-N2-C4-C5 -151°; C4-C5-C6-C7 120°; C7-C8-C9-N10 -27°; C8-C9-N10-H24 -29° | 13.05
- 5: C1-N2-C4-C5 146°; C4-C5-C6-C7 124°; C7-C8-C9-N10 15°; C8-C9-N10-H24 10° | 13.56